**Calculated conformers (gas phase, atoms numbered as in the SMILES, hydrogens last, from a machine-learned potential, ±0.4 kJ/mol)**

C=C(/C=C/CC#N)OC(F)(F)F

conformer	shape	ΔE (kJ/mol)
1	C1-C2-C3-C4 -180°; C3-C4-C5-C6 0°; C1-C2-O8-C9 0°; C2-O8-C9-F10 -180°	0.00
2	C1-C2-C3-C4 -179°; C3-C4-C5-C6 -121°; C1-C2-O8-C9 0°; C2-O8-C9-F10 -180°	5.71
3	C1-C2-C3-C4 -178°; C3-C4-C5-C6 -123°; C1-C2-O8-C9 -77°; C2-O8-C9-F10 -173°	8.08
4	C1-C2-C3-C4 180°; C3-C4-C5-C6 -126°; C1-C2-O8-C9 68°; C2-O8-C9-F10 169°	8.67

C=C(/C=C\CC#N)OC(F)(F)F

conformer	shape	ΔE (kJ/mol)
1	C1-C2-C3-C4 179°; C3-C4-C5-C6 -180°; C1-C2-O8-C9 -2°; C2-O8-C9-F10 -179°	0.00
2	C1-C2-C3-C4 177°; C3-C4-C5-C6 -78°; C1-C2-O8-C9 -8°; C2-O8-C9-F10 -177°	2.31
3	C1-C2-C3-C4 45°; C3-C4-C5-C6 -100°; C1-C2-O8-C9 3°; C2-O8-C9-F10 -63°	2.71
4	C1-C2-C3-C4 49°; C3-C4-C5-C6 -100°; C1-C2-O8-C9 -129°; C2-O8-C9-F10 166°	2.80